Computed bond strengths (isolated molecules, 298.15 K, from a machine-learned potential, ±2 kJ/mol)

CCCCS:

bond: radicals formed | bond dissociation enthalpy (kJ/mol)
C-S: [CH2]CCC + [SH] | 312.3
C-C: [CH2]CC + [CH2]S | 347.9
S-H: CCCC[S] + [H] | 363.3
C-C: [CH2]C + [CH2]CS | 367.2
C-C: [CH3] + [CH2]CCS | 373.8
C-H: CCC[CH]S + [H] | 392.4
C-H: CC[CH]CS + [H] | 408.8
C-H: C[CH]CCS + [H] | 413.1
C-H: [CH2]CCCS + [H] | 424.1

C=Cc1ccc(C2CO2)o1:

C-H: C=Cc1ccc([C]2CO2)o1 + [H] | 395.8
C-H: C=Cc1ccc(C2[CH]O2)o1 + [H] | 432.5
C-H: C=[C]c1ccc(C2CO2)o1 + [H] | 438.7
C-H: [CH]=Cc1ccc(C2CO2)o1 + [H] | 471.8
C-C: C=Cc1cc[c]o1 + [CH]1CO1 | 488.0
C-H: C=Cc1[c]cc(C2CO2)o1 + [H] | 501.7
C-H: C=Cc1c[c]c(C2CO2)o1 + [H] | 502.9
C-C: [CH]=C + [c]1ccc(C2CO2)o1 | 527.1

CCn1ccc(OC(F)(F)F)n1:

C-O: CCn1ccc([O])n1 + F[C](F)F | 328.5
C-C: [CH3] + [CH2]n1ccc(OC(F)(F)F)n1 | 354.2
C-N: [CH2]C + FC(F)(F)OC1=N[N]C=C1 | 385.0
C-H: C[CH]n1ccc(OC(F)(F)F)n1 + [H] | 388.0
C-H: [CH2]Cn1ccc(OC(F)(F)F)n1 + [H] | 431.3
C-O: CCn1cc[c]n1 + [O]C(F)(F)F | 477.8
C-H: CCn1[c]cc(OC(F)(F)F)n1 + [H] | 500.0
C-H: CCn1c[c]c(OC(F)(F)F)n1 + [H] | 510.6
C-F: CCn1ccc(O[C](F)F)n1 + [F] | 531.3